## Conformers (calculated, isolated molecules, atoms numbered as in the SMILES, hydrogens last, machine-learned potential, ±0.4 kJ/mol)

### C[Si](C)(C)N[C@H](C#N)C(=O)O

conformer	shape	energy above the lowest (kJ/mol)
1	C1-Si2-N5-C6 -40°; Si2-N5-C6-C7 -64°; N5-C6-C9-O10 15°; C6-C9-O11-H23 -177°	0.0
2	C1-Si2-N5-C6 -53°; Si2-N5-C6-C7 -146°; N5-C6-C9-O10 13°; C6-C9-O11-H23 -178°	3.1
3	C1-Si2-N5-C6 57°; Si2-N5-C6-C7 -93°; N5-C6-C9-O10 166°; C6-C9-O11-H23 5°	4.6

### C[Si](C)(C)NC(C(=O)O)C(=O)O

conformer	shape	energy above the lowest (kJ/mol)
1	C1-Si2-N5-C6 -58°; Si2-N5-C6-C7 126°; N5-C6-C7-O8 -10°; C6-C7-O9-H24 -13°; N5-C6-C10-O11 180°; hydrogen bond N5-H···O8 2.18 Å; hydrogen bond O9-H···O11 1.85 Å	0.0
2	C1-Si2-N5-C6 -25°; Si2-N5-C6-C7 -45°; N5-C6-C7-O8 -22°; C6-C7-O9-H24 -12°; N5-C6-C10-O11 -166°; hydrogen bond O9-H···O11 1.73 Å	10.4
3	C1-Si2-N5-C6 -54°; Si2-N5-C6-C7 107°; N5-C6-C7-O8 27°; C6-C7-O9-H24 -176°; N5-C6-C10-O11 -172°	13.3
4	C1-Si2-N5-C6 33°; Si2-N5-C6-C7 -156°; N5-C6-C7-O8 -12°; C6-C7-O9-H24 176°; N5-C6-C10-O11 92°	20.2

### C[Si](C)(C)N[C@H](C(=O)O)c1ccncc1

conformer	shape	energy above the lowest (kJ/mol)
1	C1-Si2-N5-C6 44°; Si2-N5-C6-C7 -176°; N5-C6-C7-O8 -19°; C6-C7-O9-H27 176°; N5-C6-C10-C11 -126°	0.0
2	C1-Si2-N5-C6 -68°; Si2-N5-C6-C7 -85°; N5-C6-C7-O8 -26°; C6-C7-O9-H27 177°; N5-C6-C10-C11 77°	5.8
3	C1-Si2-N5-C6 -56°; Si2-N5-C6-C7 -114°; N5-C6-C7-O8 176°; C6-C7-O9-H27 2°; N5-C6-C10-C11 -96°	6.7
4	C1-Si2-N5-C6 59°; Si2-N5-C6-C7 -108°; N5-C6-C7-O8 173°; C6-C7-O9-H27 3°; N5-C6-C10-C11 -95°	6.8
5	C1-Si2-N5-C6 170°; Si2-N5-C6-C7 -146°; N5-C6-C7-O8 141°; C6-C7-O9-H27 -177°; N5-C6-C10-C11 -172°	6.8